## Calculated conformers (isolated molecules, atoms numbered as in the SMILES, hydrogens last, ±0.4 kJ/mol)

### C[C@H]1C[C@H](OC(F)(F)F)S[C@H]2CCC[C@@H]3CC[C@H](Br)C[C@]312

conformer: shape | relative energy (kJ/mol)
- 1: C3-C4-O5-C6 140°; C4-O5-C6-F7 57°; C1 on C2 equatorial; O5 on C4 axial; C12 on C11 equatorial; C20 on C21 equatorial; C15 on C21 axial; S10 on C11 axial; C16 on C15 equatorial; C20 on C21 axial; C2 on C21 equatorial; C14 on C15 axial; Br19 on C18 equatorial; C2 on C21 axial; C11 on C21 equatorial | 0.00
- 2: C3-C4-O5-C6 66°; C4-O5-C6-F7 40°; C1 on C2 equatorial; O5 on C4 axial; C12 on C11 equatorial; C20 on C21 equatorial; C15 on C21 axial; S10 on C11 axial; C16 on C15 equatorial; C20 on C21 axial; C2 on C21 equatorial; C14 on C15 axial; Br19 on C18 equatorial; C2 on C21 axial; C11 on C21 equatorial | 4.41
- 3: C3-C4-O5-C6 134°; C4-O5-C6-F7 177° | 13.57
- 4: C3-C4-O5-C6 176°; C4-O5-C6-F7 -36° | 14.22

### C[C@H]1C[C@H](OC(F)(F)F)S[C@@H]2CCC[C@H]3CC[C@@H](Br)C[C@@]312

- 1: C3-C4-O5-C6 134°; C4-O5-C6-F7 58°; C1 on C2 axial; O5 on C4 equatorial; C12 on C11 equatorial; C20 on C21 equatorial; C15 on C21 axial; S10 on C11 axial; C16 on C15 equatorial; C20 on C21 axial; C2 on C21 equatorial; C14 on C15 axial; Br19 on C18 equatorial; C2 on C21 axial; C11 on C21 equatorial | 0.00
- 2: C3-C4-O5-C6 -38°; C4-O5-C6-F7 74°; C1 on C2 axial; O5 on C4 equatorial; C12 on C11 equatorial; C20 on C21 equatorial; C15 on C21 axial; S10 on C11 axial; C16 on C15 equatorial; C20 on C21 axial; C2 on C21 equatorial; C14 on C15 axial; Br19 on C18 equatorial; C2 on C21 axial; C11 on C21 equatorial | 12.37
- 3: C3-C4-O5-C6 -78°; C4-O5-C6-F7 165°; C1 on C2 axial; O5 on C4 equatorial; C12 on C11 equatorial; C20 on C21 equatorial; C15 on C21 axial; S10 on C11 axial; C16 on C15 equatorial; C20 on C21 axial; C2 on C21 equatorial; C14 on C15 axial; Br19 on C18 equatorial; C2 on C21 axial; C11 on C21 equatorial | 14.70
- 4: C3-C4-O5-C6 142°; C4-O5-C6-F7 55° | 21.55

### C[C@H]1C[C@H](Oc2ocnc2O)N[C@](CN)([C@H](F)P(C)C)C1

- 1: C3-C4-O5-C6 161°; C4-O5-C6-O7 -129°; N9-C10-O11-H30 171°; N12-C13-C14-N15 174°; C13-C14-N15-H34 -88°; C1 on C2 axial; O5 on C4 equatorial; C14 on C13 axial; C16 on C13 equatorial; hydrogen bond O11-H···N12 1.87 Å | 0.00
- 2: C3-C4-O5-C6 -73°; C4-O5-C6-O7 89°; N9-C10-O11-H30 0°; N12-C13-C14-N15 179°; C13-C14-N15-H34 164° | 6.03
- 3: C3-C4-O5-C6 -56°; C4-O5-C6-O7 114°; N9-C10-O11-H30 -150°; N12-C13-C14-N15 52°; C13-C14-N15-H34 -155°; hydrogen bond O11-H···N12 1.97 Å | 7.37
- 4: C3-C4-O5-C6 173°; C4-O5-C6-O7 114°; N9-C10-O11-H30 1°; N12-C13-C14-N15 163°; C13-C14-N15-H34 60°; C1 on C2 axial; O5 on C4 equatorial; C14 on C13 axial; C16 on C13 equatorial | 9.06
- 5: C3-C4-O5-C6 68°; C4-O5-C6-O7 -155°; N9-C10-O11-H30 1°; N12-C13-C14-N15 -56°; C13-C14-N15-H34 51°; C1 on C2 axial; O5 on C4 equatorial; C14 on C13 axial; C16 on C13 equatorial | 16.59

### C[C@H]1C[C@H](Oc2ocnc2O)N[C@](CN)([C@@H](F)P(C)C)C1

- 1: C3-C4-O5-C6 180°; C4-O5-C6-O7 -51°; N9-C10-O11-H30 6°; N12-C13-C14-N15 54°; C13-C14-N15-H34 73°; C1 on C2 equatorial; O5 on C4 axial; C14 on C13 equatorial; C16 on C13 axial | 0.00
- 2: C3-C4-O5-C6 161°; C4-O5-C6-O7 -132°; N9-C10-O11-H30 168°; N12-C13-C14-N15 -45°; C13-C14-N15-H34 -176°; hydrogen bond O11-H···N12 1.87 Å | 32.85
- 3: C3-C4-O5-C6 175°; C4-O5-C6-O7 -71°; N9-C10-O11-H30 -2°; N12-C13-C14-N15 168°; C13-C14-N15-H34 54° | 38.17
- 4: C3-C4-O5-C6 147°; C4-O5-C6-O7 -133°; N9-C10-O11-H30 -7°; N12-C13-C14-N15 162°; C13-C14-N15-H34 46°; C1 on C2 axial; O5 on C4 equatorial; C14 on C13 axial; C16 on C13 equatorial | 38.86
- 5: C3-C4-O5-C6 -66°; C4-O5-C6-O7 177°; N9-C10-O11-H30 5°; N12-C13-C14-N15 -42°; C13-C14-N15-H34 44° | 39.79

### C[C@H]1C[C@H](Oc2ocnc2O)N[C@@](CN)([C@@H](F)P(C)C)C1

- 1: C3-C4-O5-C6 169°; C4-O5-C6-O7 -67°; N9-C10-O11-H30 178°; N12-C13-C14-N15 -76°; C13-C14-N15-H34 -96°; C1 on C2 equatorial; O5 on C4 axial; C14 on C13 axial; C16 on C13 equatorial; hydrogen bond O11-H···N15 1.78 Å | 0.00
- 2: C3-C4-O5-C6 70°; C4-O5-C6-O7 85°; N9-C10-O11-H30 3°; N12-C13-C14-N15 59°; C13-C14-N15-H34 -145°; C1 on C2 equatorial; O5 on C4 axial; C14 on C13 axial; C16 on C13 equatorial | 7.95
- 3: C3-C4-O5-C6 64°; C4-O5-C6-O7 -104°; N9-C10-O11-H30 -2°; N12-C13-C14-N15 48°; C13-C14-N15-H34 158°; C1 on C2 equatorial; O5 on C4 axial; C14 on C13 axial; C16 on C13 equatorial | 13.38
- 4: C3-C4-O5-C6 162°; C4-O5-C6-O7 -86°; N9-C10-O11-H30 -178°; N12-C13-C14-N15 -40°; C13-C14-N15-H34 -34°; hydrogen bond O11-H···N15 1.75 Å | 17.07
- 5: C3-C4-O5-C6 -179°; C4-O5-C6-O7 162°; N9-C10-O11-H30 0°; N12-C13-C14-N15 -172°; C13-C14-N15-H34 173°; C1 on C2 equatorial; O5 on C4 axial; C14 on C13 axial; C16 on C13 equatorial | 17.95

### C[C@H]1C[C@@H](Oc2sncc2Nc2nnco2)NC[C@H]1C(C)(C)C

- 1: C3-C4-O5-C6 -180°; C4-O5-C6-S7 39°; C9-C10-N11-C12 -82°; C10-N11-C12-N13 -144°; C18-C19-C20-C21 45°; C1 on C2 axial; O5 on C4 axial; C20 on C19 equatorial | 0.00
- 2: C3-C4-O5-C6 -168°; C4-O5-C6-S7 14°; C9-C10-N11-C12 137°; C10-N11-C12-N13 148°; C18-C19-C20-C21 169°; C1 on C2 axial; O5 on C4 axial; C20 on C19 equatorial | 2.49
- 3: C3-C4-O5-C6 -78°; C4-O5-C6-S7 -6°; C9-C10-N11-C12 110°; C10-N11-C12-N13 142°; C18-C19-C20-C21 169°; C1 on C2 axial; O5 on C4 axial; C20 on C19 equatorial | 2.72